# Computed reaction energies (gas phase, 298.15 K, ±1.8 to 5 kJ/mol)

reaction: type; heat of reaction (kJ/mol); ΔG (kJ/mol)
CP(C)n1cnc(N)n1 + ClCl (chlorine) ⇌ CP(C)n1nc(N)nc1Cl + Cl (hydrogen chloride): chlorination of the aromatic ring; -109.2; -106.5
CP(C)n1cnc(N)n1 + ClCl (chlorine) ⇌ CP(CCl)n1cnc(N)n1 + Cl (hydrogen chloride): chlorination of a saturated carbon; -105.1; -103.4
CP(C)n1cnc(N)n1 + O[N+](=O)[O-] (nitric acid) ⇌ CP(C)n1nc(N)nc1[N+](=O)[O-] + O (water): nitration of the aromatic ring with nitric acid; -82.8; -75.3
O=CC(C=O)Cc1ccco1 + ClCl (chlorine) ⇌ O=CC(C=O)Cc1ccc(Cl)o1 + Cl (hydrogen chloride): chlorination of the aromatic ring; -111.6; -109.3
O=CC(C=O)Cc1ccco1 + ClCl (chlorine) ⇌ O=CC(C=O)C(Cl)c1ccco1 + Cl (hydrogen chloride): chlorination of a saturated carbon; -114.9; -111.5
O=CC(C=O)Cc1ccco1 + NO (hydroxylamine) ⇌ O=CC(C=NO)Cc1ccco1 + O (water): oxime formation; -59.3; -52.7
O=CC(C=O)Cc1ccco1 + ClCl (chlorine) ⇌ O=CC(C=O)Cc1occc1Cl + Cl (hydrogen chloride): chlorination of the aromatic ring; -114.5; -112.5
CCCc1c[nH]cn1 + O[N+](=O)[O-] (nitric acid) ⇌ CCCc1c[nH]c([N+](=O)[O-])n1 + O (water): nitration of the aromatic ring with nitric acid; -114.6; -107.3
CCCc1c[nH]cn1 + ClCl (chlorine) ⇌ CCCc1nc[nH]c1Cl + Cl (hydrogen chloride): chlorination of the aromatic ring; -112.6; -109.4
CCCc1c[nH]cn1 + C (methane) ⇌ CC (ethane) + CCc1c[nH]cn1: exchange of groups with methane; 11.8; 8.8
CCCc1c[nH]cn1 + ClCl (chlorine) ⇌ ClCCCc1c[nH]cn1 + Cl (hydrogen chloride): chlorination of a saturated carbon; -127.4; -123.0
C=CC(C)S(=O)(=O)C1(O)CCCCC1N(N)C[N+](=O)[O-] + C (methane) ⇌ C=CC (propene) + CCS(=O)(=O)C1(O)CCCCC1N(N)C[N+](=O)[O-]: exchange of groups with methane; -2.2; -13.8
C=CC(C)S(=O)(=O)C1(O)CCCCC1N(N)C[N+](=O)[O-] ⇌ C=CC(C)S(=O)(=O)C1=C(N(N)C[N+](=O)[O-])CCCC1 + O (water): loss of water; 61.6; 7.0
C=CC(C)S(=O)(=O)C1(O)CCCCC1N(N)C[N+](=O)[O-] + Cl (hydrogen chloride) ⇌ CC(CCCl)S(=O)(=O)C1(O)CCCCC1N(N)C[N+](=O)[O-]: addition of hydrogen chloride to the C=C bond; -70.3; -26.6
C=CC(C)S(=O)(=O)C1(O)CCCCC1N(N)C[N+](=O)[O-] + ClCl (chlorine) ⇌ C=CC(CCl)S(=O)(=O)C1(O)CCCCC1N(N)C[N+](=O)[O-] + Cl (hydrogen chloride): chlorination of a saturated carbon; -86.8; -86.2
CP(C)(=O)c1cccc(C(=O)O)c1 + CO (methanol) ⇌ COC(=O)c1cccc(P(C)(C)=O)c1 + O (water): esterification with methanol; -21.3; -15.9
CP(C)(=O)c1cccc(C(=O)O)c1 ⇌ CP(C)(=O)c1ccccc1 (dimethylphosphorylbenzene) + O=C=O (carbon dioxide): loss of carbon dioxide; -16.1; -61.5
CP(C)(=O)c1cccc(C(=O)O)c1 + ClCl (chlorine) ⇌ CP(C)(=O)c1cc(C(=O)O)ccc1Cl + Cl (hydrogen chloride): chlorination of the aromatic ring; -116.6; -113.6
CP(C)(=O)c1cccc(C(=O)O)c1 + C (methane) ⇌ Cc1cccc(P(C)(C)=O)c1 + O=CO (formic acid): exchange of groups with methane; 41.2; 29.3
NC(=O)NBr + O (water) ⇌ NBr + NC(=O)O: hydrolysis of the C(=O)-N bond; -7.0; -11.0
NC(=O)NBr + O (water) ⇌ N (ammonia) + O=C(O)NBr: hydrolysis of the C(=O)-N bond; 13.3; 14.8